Bond dissociation enthalpy by substituent (calculated, gas phase, 298.15 K, ±0.5 kcal/mol)

substituent      molecule               product                        bond dissociation enthalpy (kcal/mol)
fluoro           CC(=O)NCC(O)CF         CC(=O)NCC([O])CF + [H]         109.0
carbamoyl        CC(=O)NCC(O)CC(N)=O    CC(=O)NCC([O])CC(N)=O + [H]    110.9
vinyl            C=CCC(O)CNC(C)=O       C=CCC([O])CNC(C)=O + [H]       107.6
trifluoromethyl  CC(=O)NCC(O)CC(F)(F)F  CC(=O)NCC([O])CC(F)(F)F + [H]  110.0
formyl           CC(=O)NCC(O)CC=O       CC(=O)NCC([O])CC=O + [H]       109.1

substituent      molecule              product                       bond dissociation enthalpy (kcal/mol)
ethyl            CCCNC(=O)C(N)CC       CCC[N]C(=O)C(N)CC + [H]       109.3
methoxycarbonyl  CCCNC(=O)C(N)C(=O)OC  CCC[N]C(=O)C(N)C(=O)OC + [H]  110.3
amino            CCCNC(=O)C(N)N        CCC[N]C(=O)C(N)N + [H]        110.4
dimethylamino    CCCNC(=O)C(N)N(C)C    CCC[N]C(=O)C(N)N(C)C + [H]    111.1
acetyl           CCCNC(=O)C(N)C(C)=O   CCC[N]C(=O)C(N)C(C)=O + [H]   110.7

substituent     molecule                   product                            bond dissociation enthalpy (kcal/mol)
amino           CN(C)c1cc(N)ccn1           CN(C)c1[c]c(N)ccn1 + [H]           112.0
methyl          Cc1ccnc(N(C)C)c1           Cc1[c]c(N(C)C)ncc1 + [H]           111.2
methylthio      CSc1ccnc(N(C)C)c1          CSc1[c]c(N(C)C)ncc1 + [H]          110.6
methylsulfonyl  CN(C)c1cc(S(C)(=O)=O)ccn1  CN(C)c1[c]c(S(C)(=O)=O)ccn1 + [H]  112.9
acetoxy         CC(=O)Oc1ccnc(N(C)C)c1     CC(=O)Oc1[c]c(N(C)C)ncc1 + [H]     111.1